Bond dissociation enthalpies (computed, isolated molecules, 298.15 K, machine-learned potential, ±0.5 kcal/mol)

O=S(=O)(O)COC(F)(F)F:

bond: radicals formed | bond dissociation enthalpy (kcal/mol)
C-F: O=S(=O)(O)CO[C](F)F + [F] | 127.7
O-H: [O]S(=O)(=O)COC(F)(F)F + [H] | 110.0
C-O: [O]CS(=O)(=O)O + F[C](F)F | 101.4
C-H: O=S(=O)(O)[CH]OC(F)(F)F + [H] | 99.6
C-O: [CH2]S(=O)(=O)O + [O]C(F)(F)F | 93.6
O-S: O=[S](=O)COC(F)(F)F + [OH] | 89.9
C-S: O=[S](=O)O + [CH2]OC(F)(F)F | 71.4

O=S(=O)(O)COc1ccccc1:

C-H: O=S(=O)(O)COc1cc[c]cc1 + [H] | 113.8
C-H: O=S(=O)(O)COc1c[c]ccc1 + [H] | 112.9
C-H: O=S(=O)(O)COc1[c]cccc1 + [H] | 112.8
O-H: [O]S(=O)(=O)COc1ccccc1 + [H] | 110.3
C-O: [O]CS(=O)(=O)O + [c]1ccccc1 | 101.8
C-H: O=S(=O)(O)[CH]Oc1ccccc1 + [H] | 96.4
O-S: O=[S](=O)COc1ccccc1 + [OH] | 89.5
C-S: O=[S](=O)O + [CH2]Oc1ccccc1 | 72.1
C-O: [CH2]S(=O)(=O)O + [O]c1ccccc1 | 65.3

O=S(=O)(O)CS:

O-H: [O]S(=O)(=O)CS + [H] | 110.0
C-H: O=S(=O)(O)[CH]S + [H] | 93.2
O-S: O=[S](=O)CS + [OH] | 90.8
S-H: O=S(=O)(O)C[S] + [H] | 88.9
C-S: [CH2]S(=O)(=O)O + [SH] | 76.8
C-S: O=[S](=O)O + [CH2]S | 71.5

O=S(=O)(O)C[SiH3]:

O-H: [O]S(=O)(=O)C[SiH3] + [H] | 108.0
C-H: O=S(=O)(O)[CH][SiH3] + [H] | 100.1
Si-H: O=S(=O)(O)C[SiH2] + [H] | 92.6
C-Si: [CH2]S(=O)(=O)O + [SiH3] | 89.8
O-S: O=[S](=O)C[SiH3] + [OH] | 89.4
C-S: O=[S](=O)O + [CH2][SiH3] | 76.7

O=S(=O)(O)Cc1ccc(F)cc1:

C-F: O=S(=O)(O)Cc1cc[c]cc1 + [F] | 126.5
C-H: O=S(=O)(O)Cc1c[c]c(F)cc1 + [H] | 115.6
C-H: O=S(=O)(O)Cc1[c]cc(F)cc1 + [H] | 113.6
O-H: [O]S(=O)(=O)Cc1ccc(F)cc1 + [H] | 108.9
C-C: [CH2]S(=O)(=O)O + Fc1cc[c]cc1 | 107.1
C-H: O=S(=O)(O)[CH]c1ccc(F)cc1 + [H] | 91.8
O-S: O=[S](=O)Cc1ccc(F)cc1 + [OH] | 90.1
C-S: O=[S](=O)O + [CH2]c1ccc(F)cc1 | 67.2

O=[N+]([O-])CS(=O)(=O)O:

O-H: [O]S(=O)(=O)C[N+](=O)[O-] + [H] | 112.8
C-H: O=[N+]([O-])[CH]S(=O)(=O)O + [H] | 102.1
O-S: O=[N+]([O-])C[S](=O)=O + [OH] | 92.7
C-S: [CH2][N+](=O)[O-] + O=[S](=O)O | 70.5
C-N: O=[N+][O-] + [CH2]S(=O)(=O)O | 55.7

O=[N+]([O-])c1ccc(CS(=O)(=O)O)cc1:

C-H: O=[N+]([O-])c1[c]cc(CS(=O)(=O)O)cc1 + [H] | 116.0
C-H: O=[N+]([O-])c1c[c]c(CS(=O)(=O)O)cc1 + [H] | 114.0
O-H: [O]S(=O)(=O)Cc1ccc([N+](=O)[O-])cc1 + [H] | 109.0
C-C: O=[N+]([O-])c1cc[c]cc1 + [CH2]S(=O)(=O)O | 105.9
C-H: O=[N+]([O-])c1ccc([CH]S(=O)(=O)O)cc1 + [H] | 92.0
O-S: O=[N+]([O-])c1ccc(C[S](=O)=O)cc1 + [OH] | 90.1
C-N: O=[N+][O-] + O=S(=O)(O)Cc1cc[c]cc1 | 72.6
C-S: [CH2]c1ccc([N+](=O)[O-])cc1 + O=[S](=O)O | 65.1

C#CCCS(C)(=O)=O:

C-H: [C]#CCCS(C)(=O)=O + [H] | 133.7
C-C: [C]#C + [CH2]CS(C)(=O)=O | 123.5
C-H: C#CCCS([CH2])(=O)=O + [H] | 104.6
C-H: C#CC[CH]S(C)(=O)=O + [H] | 101.7
C-H: C#C[CH]CS(C)(=O)=O + [H] | 87.9
C-C: C#C[CH2] + [CH2]S(C)(=O)=O | 81.1
C-S: C#CC[CH2] + C[S](=O)=O | 72.3
C-S: C#CCC[S](=O)=O + [CH3] | 72.1